Relaxed molecules, calculated positions (Å). Atoms in the order of the SMILES, hydrogens last

C=C(C)C[C@@H](N)c1ccco1:

Bonds of each atom but hydrogen, with their lengths:
C1: C2 1.336, H12 1.081, H13 1.081
C2: C1 1.336, C3 1.501, C4 1.503
C3: C2 1.501, H14 1.088, H15 1.091, H16 1.090
C4: C2 1.503, C5 1.536, H17 1.090, H18 1.092
C5: C4 1.536, N6 1.457, C7 1.490, H19 1.098
N6: C5 1.457, H20 1.012, H21 1.012
C7: C5 1.490, C8 1.355, O11 1.364
C8: C7 1.355, C9 1.435, H22 1.075
C9: C8 1.435, C10 1.354, H23 1.075
C10: C9 1.354, O11 1.362, H24 1.074
O11: C7 1.364, C10 1.362

Angles: C1–C2–C3 122°, C1–C2–C4 121°, C3–C2–C4 117°, C2–C4–C5 112°, C4–C5–N6 109°, C4–C5–C7 111°, N6–C5–C7 109°, C5–C7–C8 134°, C5–C7–O11 116°, C8–C7–O11 110°, C7–C8–C9 106°, C8–C9–C10 106°, C9–C10–O11 111°, C7–O11–C10 107°

C5 [C@@H]: H19, N6, C7 clockwise seen from C4

atom x y z
C1 -2.091 -1.619 1.744
C2 -1.798 -1.135 0.534
C3 -2.865 -0.766 -0.455
C4 -0.375 -0.924 0.098
C5 0.020 0.560 0.087
N6 0.012 1.063 1.454
C7 1.387 0.738 -0.479
C8 2.600 0.988 0.071
C9 3.533 1.029 -1.018
C10 2.811 0.798 -2.140
O11 1.496 0.618 -1.833
H12 -3.116 -1.759 2.059
H13 -1.310 -1.893 2.439
H14 -3.859 -0.920 -0.041
H15 -2.780 0.278 -0.761
H16 -2.767 -1.369 -1.358
H17 0.309 -1.443 0.770
H18 -0.233 -1.320 -0.910
H19 -0.675 1.093 -0.576
H20 0.129 2.068 1.462
H21 -0.878 0.853 1.887
H22 2.796 1.120 1.120
H23 4.592 1.208 -0.970
H24 3.062 0.736 -3.182

C=C(C)/C=C/C=N/CN:

Bonds of each atom but hydrogen, with their lengths:
C1: C2 1.342, H10 1.081, H11 1.082
C2: C1 1.342, C3 1.499, C4 1.458
C3: C2 1.499, H12 1.091, H13 1.088, H14 1.091
C4: C2 1.458, C5 1.346, H15 1.085
C5: C4 1.346, C6 1.452, H16 1.081
C6: C5 1.452, N7 1.276, H17 1.098
N7: C6 1.276, C8 1.457
C8: N7 1.457, N9 1.445, H18 1.095, H19 1.091
N9: C8 1.445, H20 1.011, H21 1.011

Angles: C1–C2–C3 122°, C1–C2–C4 119°, C3–C2–C4 119°, C2–C4–C5 125°, C4–C5–C6 122°, C5–C6–N7 122°, C6–N7–C8 117°, N7–C8–N9 113°

C4=C5 E: C2 and C6 on opposite sides
C6=N7 E: C5 and C8 on opposite sides

atom x y z
C1 2.363 0.355 -2.888
C2 1.157 0.420 -2.303
C3 -0.041 0.964 -3.021
C4 0.999 -0.052 -0.933
C5 -0.152 -0.039 -0.236
C6 -0.225 -0.536 1.126
N7 -1.317 -0.531 1.786
C8 -1.260 -1.049 3.147
N9 -1.733 -0.104 4.133
H10 2.516 0.694 -3.903
H11 3.218 -0.041 -2.357
H12 -0.836 0.219 -3.075
H13 0.221 1.261 -4.034
H14 -0.447 1.833 -2.501
H15 1.892 -0.442 -0.456
H16 -1.072 0.337 -0.660
H17 0.707 -0.918 1.563
H18 -0.243 -1.353 3.417
H19 -1.900 -1.931 3.188
H20 -1.168 0.734 4.101
H21 -2.677 0.176 3.905